Distorted molecules, computed positions (bohr), displacements from the relaxed shape (bohr), forces (hartree/bohr, ±0.00018) and work on the way back, half of force times distance (hartree). Atoms in the order of the SMILES, hydrogens last

CC(=O)CCC(Cl)=C=O

Positions:
C1 1.638 -0.359 -4.429
C2 0.408 -1.512 -2.027
O3 -1.460 -2.366 -1.623
C4 1.802 -0.212 0.737
C5 0.175 -0.162 2.976
C6 -1.787 1.117 2.846
Cl7 -1.712 4.884 3.105
C8 -4.174 0.657 2.575
O9 -6.437 0.418 1.918
H10 1.027 1.457 -4.988
H11 0.542 -1.724 -5.968
H12 3.747 -0.724 -4.392
H13 3.464 -1.314 1.019
H14 2.043 2.014 0.410
H15 -0.764 -2.190 2.904
H16 1.362 0.214 4.342

Displacements:
C1 0.119 0.277 -0.098
C2 0.038 -0.361 -0.245
O3 0.088 0.012 -0.085
C4 0.061 -0.156 0.254
C5 -0.021 0.106 0.077
C6 0.240 -0.367 -0.064
Cl7 -0.193 0.187 -0.251
C8 0.192 -0.125 0.154
O9 -0.003 0.253 -0.114
H10 -0.258 0.093 -0.210
H11 -0.047 0.047 -0.205
H12 0.206 0.297 -0.081
H13 -0.066 -0.237 0.350
H14 -0.198 0.107 0.321
H15 -0.277 0.009 -0.202
H16 -0.008 0.051 -0.193

Forces:
C1 -0.0211 -0.1054 -0.0321
C2 0.1792 0.1655 0.0399
O3 -0.1689 -0.1005 0.0039
C4 0.0042 0.0433 -0.0801
C5 0.1143 -0.2040 -0.0540
C6 -0.2108 0.1902 -0.0028
Cl7 0.0033 -0.0425 -0.0039
C8 -0.1337 -0.0042 -0.0482
O9 0.1136 0.0079 0.0406
H10 -0.0023 0.0235 0.0097
H11 0.0385 0.0325 0.0264
H12 -0.0286 0.0099 -0.0047
H13 0.0201 0.0041 0.0054
H14 0.0137 -0.0499 -0.0081
H15 0.0252 0.0233 0.0190
H16 0.0536 0.0062 0.0888

Work:
C1 0.0143
C2 0.0314
O3 0.0082
C4 0.0134
C5 0.0141
C6 0.0601
Cl7 0.0038
C8 0.0163
O9 0.0015
H10 -0.0004
H11 0.0028
H12 0.0013
H13 0.0002
H14 0.0053
H15 0.0053
H16 0.0086

Sum of the work: 0.1863 hartree. Energy above the relaxed shape: 0.1858 hartree

C=C[C@H](CC(C)=O)S/C=C\c1ccc(C#N)cc1

Positions:
C1 4.153 -5.774 -1.760
C2 1.787 -5.077 -2.181
C3 0.754 -2.943 -3.160
C4 2.518 -0.944 -3.832
C5 4.700 -1.856 -5.804
C6 3.489 -2.467 -8.149
O7 6.879 -1.296 -5.705
S8 -1.235 -1.431 -0.855
C9 0.609 -1.118 1.562
C10 0.329 0.590 3.520
C11 -1.841 2.295 4.420
C12 -1.559 4.085 5.861
C13 -3.137 5.626 6.539
C14 -5.495 5.675 5.203
C15 -7.561 7.422 5.752
N16 -9.193 8.977 6.535
C17 -6.018 3.450 4.300
C18 -4.375 1.973 3.290
H19 5.922 -4.600 -1.919
H20 4.897 -7.610 -0.770
H21 0.259 -6.610 -2.367
H22 -0.078 -2.814 -4.399
H23 1.926 0.775 -4.281
H24 4.018 -0.149 -2.081
H25 1.769 -1.428 -8.973
H26 2.869 -4.487 -7.913
H27 4.593 -2.922 -9.613
H28 2.170 -2.336 1.553
H29 1.476 0.257 5.103
H30 0.326 4.536 6.519
H31 -2.872 7.157 7.521
H32 -7.920 2.966 3.092
H33 -4.854 0.492 1.780

Displacements:
C1 -0.138 0.009 -0.175
C2 -0.094 0.228 -0.027
C3 -0.124 -0.122 -0.096
C4 -0.359 -0.081 -0.076
C5 0.077 -0.193 0.085
C6 0.073 0.247 0.093
O7 -0.012 0.123 -0.004
S8 0.149 0.099 -0.075
C9 0.013 0.037 -0.265
C10 0.088 0.221 -0.308
C11 -0.008 0.173 0.099
C12 -0.181 -0.101 -0.056
C13 0.103 -0.326 0.118
C14 0.139 0.011 -0.143
C15 0.018 -0.058 -0.100
N16 -0.039 0.032 0.276
C17 0.119 -0.144 0.508
C18 -0.119 0.131 -0.003
H19 0.154 -0.214 -0.121
H20 0.054 0.019 0.142
H21 -0.215 0.161 -0.460
H22 0.276 0.344 0.288
H23 0.019 -0.084 0.078
H24 -0.022 0.230 0.048
H25 -0.076 0.105 -0.119
H26 0.205 0.105 -0.073
H27 -0.228 -0.066 0.118
H28 -0.099 -0.003 -0.222
H29 -0.250 -0.090 -0.135
H30 -0.147 0.126 -0.232
H31 -0.011 -0.390 -0.116
H32 0.084 -0.394 0.093
H33 -0.149 0.276 -0.362

Forces:
C1 0.0680 -0.0197 0.0376
C2 -0.0162 -0.1326 -0.0086
C3 0.2457 0.0864 0.3668
C4 0.1799 -0.0301 0.0699
C5 -0.0565 0.0731 0.0077
C6 -0.0817 -0.0519 -0.0143
O7 0.0278 -0.0083 0.0208
S8 -0.0734 -0.0013 -0.0364
C9 0.0105 0.0509 0.0662
C10 -0.0336 -0.0066 0.0013
C11 -0.0385 -0.2057 -0.2153
C12 0.2075 0.0227 0.0945
C13 -0.1973 0.1166 -0.0237
C14 -0.0031 0.0611 0.0980
C15 -0.0869 0.0994 0.0590
N16 0.1086 -0.1044 -0.0571
C17 -0.1711 -0.0349 -0.1178
C18 0.1229 -0.0934 -0.0149
H19 -0.0296 0.0010 -0.0023
H20 -0.0329 0.0279 -0.0267
H21 0.0270 0.0124 0.0226
H22 -0.2903 -0.0067 -0.3979
H23 -0.0405 0.0672 -0.0367
H24 -0.0446 -0.0312 -0.0362
H25 0.0263 -0.0082 0.0275
H26 -0.0135 0.0123 0.0067
H27 0.0586 0.0035 -0.0573
H28 0.0237 -0.0141 0.0071
H29 0.0281 -0.0024 0.0144
H30 0.0080 -0.0106 0.0066
H31 0.0272 0.0788 0.0603
H32 0.0291 0.0267 0.0444
H33 0.0105 0.0220 0.0337

Work:
C1 0.0081
C2 0.0142
C3 0.0381
C4 0.0337
C5 0.0089
C6 0.0101
O7 0.0007
S8 0.0042
C9 0.0078
C10 0.0024
C11 0.0283
C12 0.0226
C13 0.0306
C14 0.0069
C15 0.0066
N16 0.0117
C17 0.0376
C18 0.0134
H19 0.0022
H20 0.0025
H21 0.0071
H22 0.0985
H23 0.0046
H24 0.0040
H25 0.0031
H26 0.0010
H27 0.0102
H28 0.0019
H29 0.0044
H30 0.0020
H31 0.0190
H32 0.0020
H33 0.0038

Sum of the work: 0.4521 hartree. Energy above the relaxed shape: 0.4252 hartree

CC(C)/C=C\CS

Positions:
C1 -2.803 0.607 -2.513
C2 -1.541 0.267 -0.033
C3 -2.941 1.863 1.911
C4 1.118 1.585 -0.239
C5 3.390 0.213 0.584
C6 3.483 -2.344 1.416
S7 4.852 -4.443 -1.102
H8 -4.708 -0.084 -2.522
H9 -2.859 2.603 -3.190
H10 -1.776 -0.611 -3.929
H11 -1.514 -1.604 0.623
H12 -3.047 4.055 1.437
H13 -2.329 1.924 3.778
H14 -5.126 1.158 1.938
H15 1.324 3.400 -0.816
H16 5.025 1.258 0.053
H17 4.701 -2.578 3.005
H18 1.773 -3.115 2.001
H19 3.123 -3.871 -2.738

Displacements:
C1 -0.022 0.054 0.050
C2 -0.005 -0.172 -0.074
C3 0.130 -0.094 -0.046
C4 0.010 0.141 -0.122
C5 0.130 -0.037 0.132
C6 0.000 0.056 0.030
S7 0.049 0.064 -0.100
H8 0.006 0.068 -0.040
H9 -0.020 0.106 0.055
H10 -0.039 -0.043 0.009
H11 -0.017 -0.073 -0.027
H12 0.067 0.106 0.014
H13 -0.080 0.101 -0.061
H14 -0.112 -0.122 -0.105
H15 0.076 0.025 -0.013
H16 -0.007 0.022 -0.115
H17 -0.125 -0.066 0.063
H18 0.079 0.043 -0.045
H19 0.024 0.103 0.051

Forces:
C1 0.0083 -0.0143 -0.0423
C2 0.0300 0.0879 0.0122
C3 -0.0830 0.0313 -0.0300
C4 0.0496 -0.1472 0.0607
C5 -0.0898 0.0895 -0.0537
C6 0.0297 -0.0261 -0.0122
S7 0.0110 0.0012 0.0272
H8 -0.0132 -0.0027 0.0032
H9 0.0047 -0.0152 0.0073
H10 -0.0095 0.0171 0.0075
H11 0.0074 -0.0260 0.0025
H12 0.0025 -0.0461 -0.0015
H13 0.0180 -0.0121 0.0323
H14 0.0487 0.0188 0.0023
H15 0.0000 0.0524 -0.0200
H16 0.0192 -0.0005 0.0075
H17 0.0158 -0.0023 0.0095
H18 -0.0332 -0.0109 0.0045
H19 -0.0163 0.0054 -0.0170

Work:
C1 0.0015
C2 0.0081
C3 0.0062
C4 0.0138
C5 0.0110
C6 0.0009
S7 0.0011
H8 0.0002
H9 0.0007
H10 0.0001
H11 -0.0009
H12 0.0024
H13 0.0023
H14 0.0040
H15 -0.0008
H16 0.0005
H17 0.0006
H18 0.0016
H19 0.0004

Sum of the work: 0.0538 hartree. Energy above the relaxed shape: 0.0567 hartree

CS/C=C/[C@H](N)C=O

Positions:
C1 -5.989 2.964 0.113
S2 -4.263 0.291 1.474
C3 -1.408 0.714 0.534
C4 0.241 -1.168 0.191
C5 2.976 -0.733 -0.463
N6 3.858 -2.082 -2.674
C7 4.514 -1.500 1.825
O8 5.875 -3.328 1.876
H9 -5.971 2.813 -1.933
H10 -5.049 4.692 0.710
H11 -7.932 3.001 0.777
H12 -0.825 2.665 0.279
H13 -0.349 -3.121 0.408
H14 3.254 1.308 -0.691
H15 2.425 -2.440 -3.878
H16 4.649 -3.740 -2.138
H17 4.249 -0.298 3.505

Displacements:
C1 0.000 0.000 0.000
S2 0.249 0.036 -0.082
C3 0.000 0.000 0.000
C4 0.000 0.000 0.000
C5 0.000 0.000 0.000
N6 0.000 0.000 0.000
C7 0.000 0.000 0.000
O8 0.000 0.000 0.000
H9 0.000 0.000 0.000
H10 0.000 0.000 0.000
H11 0.000 0.000 0.000
H12 0.000 0.000 0.000
H13 0.000 0.000 0.000
H14 0.000 0.000 0.000
H15 0.000 0.000 0.000
H16 0.000 0.000 0.000
H17 0.000 0.000 0.000

Forces:
C1 0.0128 -0.0023 -0.0006
S2 -0.0946 -0.0123 0.0302
C3 0.0664 0.0208 -0.0272
C4 0.0089 -0.0032 -0.0026
C5 0.0000 -0.0001 0.0018
N6 0.0002 0.0002 0.0005
C7 0.0007 -0.0004 -0.0014
O8 -0.0001 -0.0001 0.0004
H9 -0.0004 0.0009 -0.0004
H10 -0.0009 0.0015 -0.0013
H11 0.0025 -0.0054 0.0031
H12 0.0054 0.0000 -0.0020
H13 -0.0004 0.0003 -0.0004
H14 -0.0001 -0.0001 0.0000
H15 -0.0004 -0.0001 -0.0002
H16 0.0002 -0.0001 0.0000
H17 -0.0002 0.0003 0.0004

Work:
C1 0.0000
S2 0.0132
C3 0.0000
C4 0.0000
C5 0.0000
N6 0.0000
C7 0.0000
O8 0.0000
H9 0.0000
H10 0.0000
H11 0.0000
H12 0.0000
H13 0.0000
H14 0.0000
H15 0.0000
H16 0.0000
H17 0.0000

Sum of the work: 0.0132 hartree. Energy above the relaxed shape: 0.0119 hartree